Conformers (calculated, gas phase, atoms numbered as in the SMILES, hydrogens last, ±0.4 kJ/mol)

COc1ccc(/C=N\O)cc1:

conformer	shape	energy above the lowest (kJ/mol)
1	C1-O2-C3-C4 179°; C5-C6-C7-N8 -180°; C7-N8-O9-H18 180°	0.0
2	C1-O2-C3-C4 -180°; C5-C6-C7-N8 -1°; C7-N8-O9-H18 -180°	0.3

CP(C)/C=N\O:

conformer	shape	energy above the lowest (kJ/mol)
1	C1-P2-C4-N5 66°; C4-N5-O6-H14 176°	0.0
2	C1-P2-C4-N5 -52°; C4-N5-O6-H14 -180°	13.3
3	C1-P2-C4-N5 129°; C4-N5-O6-H14 0°	16.4

NC/C=N\O:

conformer	shape	energy above the lowest (kJ/mol)
1	H6-N1-C2-C3 72°; N1-C2-C3-N4 -173°; C3-N4-O5-H11 179°	0.0
2	H6-N1-C2-C3 -57°; N1-C2-C3-N4 69°; C3-N4-O5-H11 178°	0.2
3	H6-N1-C2-C3 69°; N1-C2-C3-N4 -103°; C3-N4-O5-H11 -180°	4.2
4	H6-N1-C2-C3 174°; N1-C2-C3-N4 -46°; C3-N4-O5-H11 19°; hydrogen bond O5-H···N1 1.84 Å	9.1